Reaction enthalpies from bond strengths (computed, gas phase, 298.15 K, bond dissociation enthalpies in kcal/mol, ±0.5 kcal/mol)

CC(C)(C)COCS(C)(=O)=O + water, O -> CS(=O)(=O)O + COCC(C)(C)C
Broken: S-C in CC(C)(C)COCS(C)(=O)=O 67.5, O-H in water, O 118.6
Formed: S-O in CS(=O)(=O)O 90.4, C-H in COCC(C)(C)C 96.1
ΔH = 186.1 - 186.5 = -0.4 kcal/mol

C=CCOCC=CC(F)(F)F + hydrogen sulfide, S -> FC(F)(F)C=CCS + allyl alcohol, C=CCO
Broken: C-O in C=CCOCC=CC(F)(F)F 71.9, S-H in hydrogen sulfide, S 90.9
Formed: C-S in FC(F)(F)C=CCS 60.5, O-H in allyl alcohol, C=CCO 105.6
ΔH = 162.8 - 166.1 = -3.3 kcal/mol

CN=CCc1ccc([N+](=O)[O-])cc1 + hydrogen, [H][H] -> C=NC + Cc1ccc([N+](=O)[O-])cc1
Broken: C-C in CN=CCc1ccc([N+](=O)[O-])cc1 77.1, H-H in hydrogen, [H][H] 104.1
Formed: C-H in C=NC 96.9, C-H in Cc1ccc([N+](=O)[O-])cc1 89.3
ΔH = 181.2 - 186.2 = -5.0 kcal/mol

CN(C)c1ccc(C=O)o1 + hydrogen chloride, Cl -> O=Cc1ccc(Cl)o1 + dimethylamine, CNC
Broken: C-N in CN(C)c1ccc(C=O)o1 106.8, Cl-H in hydrogen chloride, Cl 103.0
Formed: C-Cl in O=Cc1ccc(Cl)o1 100.8, N-H in dimethylamine, CNC 93.8
ΔH = 209.8 - 194.6 = 15.2 kcal/mol